# Calculated conformers (gas phase, atoms numbered as in the SMILES, hydrogens last, machine-learned potential, ±0.4 kJ/mol)

## O=C(N[C@@H]1CC[C@H](/C=C\c2cccnn2)S1)c1ccccc1

| conformer | shape | relative energy (kJ/mol) |
| --- | --- | --- |
| 1 | O1-C2-N3-C4 7°; C2-N3-C4-C5 -84°; C6-C7-C8-C9 103°; C8-C9-C10-C11 157°; O1-C2-C17-C18 -17° | 0.0 |
| 2 | O1-C2-N3-C4 2°; C2-N3-C4-C5 -79°; C6-C7-C8-C9 140°; C8-C9-C10-C11 36°; O1-C2-C17-C18 -160° | 2.3 |
| 3 | O1-C2-N3-C4 3°; C2-N3-C4-C5 -91°; C6-C7-C8-C9 103°; C8-C9-C10-C11 157°; O1-C2-C17-C18 161° | 10.2 |
| 4 | O1-C2-N3-C4 3°; C2-N3-C4-C5 -87°; C6-C7-C8-C9 98°; C8-C9-C10-C11 162°; O1-C2-C17-C18 172° | 10.6 |
| 5 | O1-C2-N3-C4 -9°; C2-N3-C4-C5 59°; C6-C7-C8-C9 103°; C8-C9-C10-C11 157°; O1-C2-C17-C18 153° | 13.3 |

## CC(C)c1cccnc1-c1ccc(N)cc1

| conformer | shape | relative energy (kJ/mol) |
| --- | --- | --- |
| 1 | C1-C2-C4-C5 67°; N8-C9-C10-C11 45°; C12-C13-N14-H29 26° | 0.0 |
| 2 | C1-C2-C4-C5 -133°; N8-C9-C10-C11 -104°; C12-C13-N14-H29 156° | 13.5 |
| 3 | C1-C2-C4-C5 135°; N8-C9-C10-C11 -69°; C12-C13-N14-H29 -27° | 14.0 |
| 4 | C1-C2-C4-C5 99°; N8-C9-C10-C11 -105°; C12-C13-N14-H29 -27° | 14.1 |

## C=C[C@@H](NC(C)=O)OC/C=C/OC

| conformer | shape | relative energy (kJ/mol) |
| --- | --- | --- |
| 1 | C1-C2-C3-N4 111°; C2-C3-N4-C5 -137°; C3-N4-C5-C6 -178°; C2-C3-O8-C9 163°; C3-O8-C9-C10 -76° | 0.0 |
| 2 | C1-C2-C3-N4 112°; C2-C3-N4-C5 -143°; C3-N4-C5-C6 -174°; C2-C3-O8-C9 170°; C3-O8-C9-C10 95° | 6.3 |
| 3 | C1-C2-C3-N4 111°; C2-C3-N4-C5 -139°; C3-N4-C5-C6 -179°; C2-C3-O8-C9 170°; C3-O8-C9-C10 -175° | 6.9 |
| 4 | C1-C2-C3-N4 10°; C2-C3-N4-C5 -120°; C3-N4-C5-C6 21°; C2-C3-O8-C9 149°; C3-O8-C9-C10 58° | 10.3 |
| 5 | C1-C2-C3-N4 -108°; C2-C3-N4-C5 -161°; C3-N4-C5-C6 17°; C2-C3-O8-C9 79°; C3-O8-C9-C10 76° | 11.2 |

## O=C[C@@H](/C=C/CCO)C1CC1

| conformer | shape | relative energy (kJ/mol) |
| --- | --- | --- |
| 1 | O1-C2-C3-C4 -13°; C2-C3-C4-C5 109°; C4-C5-C6-C7 90°; C5-C6-C7-O8 -65°; C6-C7-O8-H20 60° | 0.0 |
| 2 | O1-C2-C3-C4 125°; C2-C3-C4-C5 -119°; C4-C5-C6-C7 104°; C5-C6-C7-O8 -63°; C6-C7-O8-H20 51° | 2.8 |
| 3 | O1-C2-C3-C4 -3°; C2-C3-C4-C5 -140°; C4-C5-C6-C7 105°; C5-C6-C7-O8 -64°; C6-C7-O8-H20 50° | 6.1 |
| 4 | O1-C2-C3-C4 -126°; C2-C3-C4-C5 33°; C4-C5-C6-C7 -105°; C5-C6-C7-O8 65°; C6-C7-O8-H20 -59° | 6.3 |
| 5 | O1-C2-C3-C4 105°; C2-C3-C4-C5 118°; C4-C5-C6-C7 123°; C5-C6-C7-O8 -58°; C6-C7-O8-H20 -57° | 9.3 |